Heats of reaction, computed (gas phase, 298.15 K, machine-learned potential, ±0.9 kcal/mol):

reaction,ΔH (kcal/mol),ΔG (kcal/mol)
CS(=O)(=O)c1cnccc1-c1cccc([N+](=O)[O-])c1 + O → CS(=O)(=O)c1cnccc1-c1ccccc1 + O[N+](=O)[O-],29.4,27.7
CS(=O)(=O)c1c(Br)ccnc1Cl + Cl → CS(=O)(=O)c1cnccc1Br + ClCl,21.5,20.8